## Computed geometry (isolated molecules, Å, at the energy minimum)

14
C4H8O2
C -0.1122 0.8550 0.3661
H 1.6162 -0.9921 -1.9843
O -0.9955 0.0421 2.4371
H -0.0849 -0.1327 2.6878
H -2.0919 0.1695 0.7522
H -0.0736 -0.6877 -2.3851
C -1.0697 -0.0862 1.0276
H -0.3050 1.9035 0.5697
H -0.8753 -1.1147 0.7218
H 1.0353 1.3756 -1.3975
C 0.6973 0.5274 -0.8102
C 0.6377 -0.7667 -1.5630
O 1.2759 0.5003 0.5003
H 0.3457 -1.5934 -0.9225
SMILES: C[C@@H]1O[C@@H]1CO

14
C4H8O2
C -0.2934 1.5455 0.9797
H 0.7212 2.1908 -0.5090
H -0.3914 0.1609 -1.4143
C -0.0804 -1.9452 -0.8290
H -1.1243 -2.2446 -0.9192
H 0.3023 1.9274 1.8152
C 0.0189 -0.4657 -0.6310
C 0.1242 0.1276 0.6968
H -1.3416 1.5720 1.2751
O -0.1559 2.3693 -0.1551
O 1.2864 0.0165 -0.1373
H 0.4387 -2.2440 -1.7383
H 0.1296 -0.5392 1.5538
H 0.3659 -2.4713 0.0124
SMILES: C[C@@H]1O[C@H]1CO

23
C10H12O
C 1.1333 0.8440 0.4361
H 1.8147 -0.9949 -2.4977
H 1.0820 -2.5649 -0.6341
H -0.7811 2.6372 -0.2698
C 2.0218 -2.0156 -0.5744
O 2.9389 0.2280 -1.1989
H -2.7313 -1.5050 1.5812
C -0.3602 0.7100 0.5745
H -4.2163 0.3034 0.7728
H -0.2815 -1.2464 1.4475
C -2.3083 -0.5995 1.1693
C -3.1430 0.4162 0.7168
C -1.2072 1.7250 0.1291
H 1.6459 0.1840 1.1325
C 1.5594 0.5333 -0.9756
H -3.2301 2.3761 -0.1552
H 2.2160 -1.7592 0.4633
H 1.4429 1.8644 0.6694
C -0.9273 -0.4526 1.0946
H 2.8213 -2.6717 -0.9159
C 1.9598 -0.7953 -1.4405
C -2.5884 1.5805 0.1961
H 1.1386 1.2029 -1.7210
SMILES: C[C@@H]1O[C@@H]1Cc1ccccc1

18
C5H11NO
O 0.6453 -0.8187 -1.6203
H -1.2524 2.0095 -1.5861
H 1.0634 1.1815 -2.1546
H -1.7332 0.3518 -1.1684
C -1.1005 0.9539 -1.8136
H 1.8544 0.0099 -0.1106
H -0.4640 -1.9729 1.9934
C 0.2632 -1.7125 1.2270
N -0.0991 -0.4334 0.6364
H 0.2517 -2.4793 0.4562
C 0.3360 0.5878 -1.6109
C 0.8079 -0.1028 -0.4102
H 1.2617 -1.6884 1.6893
H -0.8283 0.3792 2.4084
H -1.3845 0.7885 -2.8519
C -0.1040 0.6233 1.6337
H 0.8777 0.7582 2.1119
H -0.3954 1.5644 1.1702
SMILES: C[C@@H]1O[C@@H]1N(C)C

21
C9H10O2
O 1.0895 0.7915 -1.9252
H 0.4999 -1.2213 -1.6842
C -1.5311 0.1501 -0.3577
C -3.1556 -0.1236 1.4134
H 4.0948 0.0103 -0.5113
O 0.7949 -0.3318 0.1574
C -2.8456 0.2056 0.1011
C -2.1377 -0.5113 2.2811
H 3.7920 1.5586 -1.3039
H -3.6258 0.5196 -0.5775
H -2.3664 -0.7677 3.3058
C 1.0414 -0.4177 -1.1960
H -1.2919 0.4410 -1.3698
C -0.5298 -0.2521 0.5187
C -0.8252 -0.5793 1.8381
C 2.3213 0.0678 -1.6869
C 3.3196 0.7247 -0.7873
H 2.7160 -0.3966 -2.5840
H -4.1774 -0.0746 1.7602
H 2.8393 1.0914 0.1147
H -0.0223 -0.8846 2.4931
SMILES: C[C@@H]1O[C@@H]1Oc1ccccc1

21
C9H10O2
O -0.5200 -0.8796 0.0361
H -2.3715 -0.4547 1.7114
H 0.7017 1.4525 -0.5711
C -1.4869 2.8276 1.6330
H 1.5449 -0.7510 0.1314
H 3.0113 -2.2319 -1.3530
C 0.7290 -1.0428 -0.5226
H -1.7557 3.7829 2.0591
O 0.8868 -0.6567 -1.8731
H -3.0057 1.7377 2.6930
H 2.1388 -3.7719 -1.2710
C 2.1742 -2.7973 -1.7566
C -1.8440 0.4495 1.4452
H 2.3433 -2.9518 -2.8210
C -0.0889 1.5103 0.1623
C -0.7923 0.3716 0.5378
H -0.0230 -2.5665 -1.8447
C -0.4426 2.7360 0.7231
H 0.1012 3.6234 0.4319
C -2.1891 1.6783 1.9877
C 0.8884 -2.0657 -1.5389
SMILES: C[C@@H]1O[C@H]1Oc1ccccc1